# Calculated conformers (gas phase, atoms numbered as in the SMILES, hydrogens last, from a machine-learned potential, ±0.4 kJ/mol)

## COc1ccc(/C=C(/O)CS(C)(=O)=O)cc1

| conformer | shape | relative energy (kJ/mol) |
| --- | --- | --- |
| 1 | C1-O2-C3-C4 180°; C5-C6-C7-C8 130°; C7-C8-O9-H23 150°; C7-C8-C10-S11 -118°; C8-C10-S11-C12 64°; hydrogen bond O9-H···O13 1.93 Å | 0.00 |
| 2 | C1-O2-C3-C4 179°; C5-C6-C7-C8 51°; C7-C8-O9-H23 -150°; C7-C8-C10-S11 118°; C8-C10-S11-C12 -64°; hydrogen bond O9-H···O14 1.93 Å | 0.49 |
| 3 | C1-O2-C3-C4 0°; C5-C6-C7-C8 133°; C7-C8-O9-H23 -148°; C7-C8-C10-S11 118°; C8-C10-S11-C12 170°; hydrogen bond O9-H···O13 2.00 Å | 5.81 |

## COc1ccc(/C=C(/O)C[SiH3])cc1

| conformer | shape | relative energy (kJ/mol) |
| --- | --- | --- |
| 1 | C1-O2-C3-C4 0°; C5-C6-C7-C8 -45°; C7-C8-O9-H20 -2°; C7-C8-C10-Si11 109° | 0.00 |
| 2 | C1-O2-C3-C4 179°; C5-C6-C7-C8 45°; C7-C8-O9-H20 2°; C7-C8-C10-Si11 -110° | 0.42 |
| 3 | C1-O2-C3-C4 178°; C5-C6-C7-C8 137°; C7-C8-O9-H20 -4°; C7-C8-C10-Si11 -124° | 2.40 |
| 4 | C1-O2-C3-C4 2°; C5-C6-C7-C8 -53°; C7-C8-O9-H20 -1°; C7-C8-C10-Si11 -103° | 3.57 |
| 5 | C1-O2-C3-C4 -180°; C5-C6-C7-C8 -46°; C7-C8-O9-H20 -179°; C7-C8-C10-Si11 112° | 7.57 |

## COc1ccc(/C=C(\O)C[SiH3])cc1

| conformer | shape | relative energy (kJ/mol) |
| --- | --- | --- |
| 1 | C1-O2-C3-C4 -1°; C5-C6-C7-C8 46°; C7-C8-O9-H20 6°; C7-C8-C10-Si11 118° | 0.00 |
| 2 | C1-O2-C3-C4 180°; C5-C6-C7-C8 46°; C7-C8-O9-H20 5°; C7-C8-C10-Si11 -112° | 0.58 |
| 3 | C1-O2-C3-C4 1°; C5-C6-C7-C8 46°; C7-C8-O9-H20 5°; C7-C8-C10-Si11 2° | 4.07 |
| 4 | C1-O2-C3-C4 -1°; C5-C6-C7-C8 133°; C7-C8-O9-H20 -5°; C7-C8-C10-Si11 -1° | 4.51 |
| 5 | C1-O2-C3-C4 180°; C5-C6-C7-C8 180°; C7-C8-O9-H20 -177°; C7-C8-C10-Si11 111° | 8.15 |

## COc1ccc(C/C(O)=C\CC(C)=O)cc1

| conformer | shape | relative energy (kJ/mol) |
| --- | --- | --- |
| 1 | C1-O2-C3-C4 179°; C5-C6-C7-C8 -96°; C6-C7-C8-O9 53°; C7-C8-O9-H24 -23°; C8-C10-C11-C12 82° | 0.00 |
| 2 | C1-O2-C3-C4 -180°; C5-C6-C7-C8 -51°; C6-C7-C8-O9 98°; C7-C8-O9-H24 -178°; C8-C10-C11-C12 118° | 1.07 |
| 3 | C1-O2-C3-C4 -180°; C5-C6-C7-C8 -68°; C6-C7-C8-O9 82°; C7-C8-O9-H24 -176°; C8-C10-C11-C12 79° | 1.66 |
| 4 | C1-O2-C3-C4 -1°; C5-C6-C7-C8 108°; C6-C7-C8-O9 76°; C7-C8-O9-H24 -176°; C8-C10-C11-C12 78° | 1.79 |